## Computed isomers of C8H8O2 (isolated molecules, 298.15 K, ±0.8 kJ/mol)

isomer: enthalpy above the lowest of these (kJ/mol)
C#C[C@@H]1CC[C@H](C=O)C1=O: 0
C#C[C@@H]1CC[C@@H](C=O)C1=O: 0